Bonds broken and formed, computed (gas phase, 298.15 K, bond dissociation enthalpies in kJ/mol, ±2 kJ/mol)

CC(=O)OCC=CC(=O)CC(N)=O + C (methane) → CC=CCOC(C)=O + NC(=O)CC=O
Broken: C-C in CC(=O)OCC=CC(=O)CC(N)=O 410.3, C-H in C (methane) 438.0
Formed: C-C in CC=CCOC(C)=O 427.5, C-H in NC(=O)CC=O 377.2
ΔH = 848.3 - 804.7 = 43.6 kJ/mol